**Torsional profiles (calculated, isolated molecules, the rest relaxed at each angle, atoms numbered as in the SMILES, hydrogens last, ±0.1 kcal/mol)**

C=C[C@@H]1C=C1C(F)(F)F:

C4-C5-C6-F7 angle (degrees): torsional energy (kcal/mol)
0: 0.0
60: 1.0
120: 0.0
180: 1.0
240: 0.0
300: 1.0

CCN1C=CNC=C1:

C1-C2-N3-C4 angle (degrees): torsional energy (kcal/mol)
0: 4.2
60: 0.0
120: 1.7
180: 0.8
240: 1.7
300: 0.0

O=c1cc(-c2cccs2)[nH]c(=O)[nH]1:

C3-C4-C5-C6 angle (degrees): torsional energy (kcal/mol)
0: 1.0
60: 1.4
120: 1.4
180: 0.3
240: 1.4
300: 1.4